Geometry and vibrations (computed, isolated molecules, Å, at the energy minimum)

FCSSCc1ccc(C(F)(F)F)cc1, C9H8F4S2:

23
C9H8F4S2
F 3.05 -2.10 0.91
C 2.37 -2.72 1.95
S 0.70 -2.12 2.10
S -0.23 -3.05 0.56
C 0.21 -2.01 -0.88
C -0.22 -0.58 -0.73
C 0.71 0.39 -0.39
C 0.32 1.71 -0.22
C -1.01 2.06 -0.39
C -1.43 3.50 -0.27
F -2.69 3.61 0.17
F -0.65 4.18 0.58
F -1.37 4.13 -1.45
C -1.95 1.10 -0.73
C -1.56 -0.22 -0.89
H 2.37 -3.79 1.75
H 2.89 -2.49 2.88
H -0.32 -2.50 -1.70
H 1.28 -2.09 -1.05
H 1.75 0.11 -0.24
H 1.05 2.47 0.05
H -2.99 1.38 -0.86
H -2.29 -0.98 -1.14

Frequencies (harmonic, cm-1): 2, 24, 45, 46, 84, 92, 123, 178, 207, 253, 274, 326, 336, 404, 407, 418, 427, 511, 525, 584, 596, 628, 645, 686, 735, 760, 769, 838, 853, 862, 899, 945, 976, 991, 1020, 1039, 1091, 1123, 1164, 1176, 1206, 1207, 1234, 1262, 1271, 1338, 1348, 1351, 1359, 1449, 1469, 1474, 1560, 1631, 1669, 3060, 3066, 3133, 3146, 3181, 3192, 3211, 3213
Zero-point energy: 98.8 kcal/mol
Entropy at 298.15 K (vibrations below 60 cm^-1 counted as 60): 517.5 J/(mol K)
Rotational constants (GHz): 1.021, 0.210, 0.196

FCSSCc1ccc(F)cc1, C8H8F2S2:

20
C8H8F2S2
F 0.51 3.28 0.05
C 1.83 3.06 -0.29
S 2.14 1.34 -0.68
S 2.21 0.51 1.18
C 0.44 0.27 1.59
C -0.30 -0.58 0.61
C -1.14 0.01 -0.34
C -1.82 -0.76 -1.27
C -1.65 -2.13 -1.24
F -2.30 -2.88 -2.14
C -0.82 -2.75 -0.32
C -0.15 -1.96 0.60
H 2.45 3.38 0.54
H 2.05 3.64 -1.20
H -0.02 1.25 1.69
H 0.49 -0.20 2.57
H -1.25 1.09 -0.34
H -2.47 -0.31 -2.01
H -0.72 -3.83 -0.34
H 0.51 -2.43 1.32

Frequencies (harmonic, cm-1): 26, 43, 59, 86, 109, 156, 240, 265, 315, 370, 403, 421, 425, 480, 526, 539, 644, 672, 735, 741, 771, 829, 853, 859, 896, 944, 958, 977, 1020, 1035, 1109, 1164, 1178, 1233, 1262, 1267, 1271, 1322, 1340, 1348, 1449, 1469, 1474, 1553, 1645, 1660, 3058, 3066, 3131, 3147, 3181, 3190, 3216, 3218
Zero-point energy: 90.6 kcal/mol
Entropy at 298.15 K (vibrations below 60 cm^-1 counted as 60): 461.3 J/(mol K)
Rotational constants (GHz): 1.340, 0.384, 0.345

N#CCCSSCC#N, C5H6N2S2:

15
C5H6N2S2
N -3.36 0.32 -2.18
C -2.47 -0.21 -1.68
C -1.35 -0.90 -1.03
C -1.12 -0.41 0.39
S -0.65 1.35 0.50
S 1.08 1.45 -0.55
C 2.34 1.11 0.72
C 2.25 -0.26 1.23
N 2.14 -1.34 1.62
H -1.56 -1.97 -1.02
H -0.45 -0.75 -1.63
H -0.35 -1.01 0.87
H -2.03 -0.47 0.98
H 3.30 1.26 0.24
H 2.23 1.82 1.54

Frequencies (harmonic, cm-1): 23, 46, 73, 107, 151, 191, 234, 272, 339, 355, 370, 499, 521, 564, 657, 708, 805, 873, 925, 948, 977, 1054, 1185, 1203, 1244, 1256, 1322, 1367, 1449, 1471, 1477, 2293, 2301, 3063, 3069, 3072, 3110, 3135, 3145
Zero-point energy: 65.6 kcal/mol
Entropy at 298.15 K (vibrations below 60 cm^-1 counted as 60): 430.4 J/(mol K)
Rotational constants (GHz): 2.140, 0.696, 0.610

N#CCCSSCC(F)F, C5H7F2NS2:

17
C5H7F2NS2
N -1.64 -0.42 3.82
C -0.90 -0.72 2.99
C -0.00 -1.10 1.90
C -0.78 -1.36 0.62
S 0.28 -1.88 -0.75
S 1.65 -0.39 -0.96
C 0.87 0.76 -2.12
C 0.20 1.94 -1.47
F 1.10 2.63 -0.72
F -0.79 1.54 -0.62
H 0.72 -0.31 1.74
H 0.55 -2.00 2.20
H -1.35 -0.48 0.32
H -1.47 -2.19 0.74
H 1.66 1.14 -2.77
H 0.15 0.21 -2.73
H -0.24 2.63 -2.19

Frequencies (harmonic, cm-1): 17, 33, 59, 92, 119, 160, 186, 200, 266, 342, 374, 374, 488, 510, 527, 646, 745, 746, 764, 865, 944, 955, 996, 1054, 1067, 1175, 1183, 1232, 1253, 1302, 1316, 1359, 1400, 1408, 1443, 1471, 1485, 2298, 3064, 3070, 3072, 3095, 3116, 3138, 3153
Zero-point energy: 75.1 kcal/mol
Entropy at 298.15 K (vibrations below 60 cm^-1 counted as 60): 454.7 J/(mol K)
Rotational constants (GHz): 1.215, 0.635, 0.481

N#CCCSSCCC(=O)O, C6H9NO2S2:

20
C6H9NO2S2
N 0.74 -1.45 -2.99
C -0.16 -1.32 -2.28
C -1.30 -1.14 -1.37
C -2.15 0.08 -1.73
S -1.26 1.67 -1.70
S -0.60 1.78 0.22
C 1.10 1.12 0.11
C 1.61 0.87 1.52
C 0.99 -0.35 2.15
O 0.39 -1.22 1.57
O 1.22 -0.39 3.47
H -0.92 -1.05 -0.35
H -1.92 -2.03 -1.42
H -2.99 0.14 -1.04
H -2.53 0.01 -2.74
H 1.09 0.20 -0.47
H 1.72 1.85 -0.40
H 1.45 1.72 2.17
H 2.69 0.70 1.49
H 0.83 -1.21 3.80

Frequencies (harmonic, cm-1): 36, 47, 58, 72, 100, 132, 172, 177, 241, 255, 290, 344, 386, 494, 518, 542, 565, 620, 652, 662, 702, 800, 808, 927, 938, 969, 978, 1051, 1060, 1149, 1192, 1199, 1229, 1238, 1309, 1321, 1326, 1373, 1431, 1464, 1464, 1473, 1493, 1812, 2297, 3054, 3057, 3058, 3089, 3102, 3105, 3123, 3154, 3770
Zero-point energy: 94.2 kcal/mol
Entropy at 298.15 K (vibrations below 60 cm^-1 counted as 60): 477.2 J/(mol K)
Rotational constants (GHz): 1.141, 0.547, 0.447

N#CCCSSCCCl, C5H8ClNS2:

17
C5H8ClNS2
N 1.17 3.91 0.99
C 0.80 3.11 0.24
C 0.31 2.09 -0.69
C -0.81 1.28 -0.05
S -1.48 0.03 -1.18
S 0.13 -1.13 -1.63
C 0.05 -2.47 -0.41
C 0.06 -2.03 1.04
Cl 1.53 -1.12 1.46
H -0.04 2.58 -1.60
H 1.13 1.43 -0.95
H -1.67 1.91 0.18
H -0.46 0.82 0.87
H -0.86 -3.05 -0.59
H 0.91 -3.09 -0.63
H -0.79 -1.39 1.26
H 0.03 -2.90 1.69

Frequencies (harmonic, cm-1): 26, 54, 65, 105, 141, 168, 185, 214, 298, 339, 374, 438, 490, 527, 656, 693, 740, 760, 871, 944, 951, 996, 1053, 1055, 1157, 1184, 1221, 1253, 1311, 1316, 1335, 1360, 1452, 1465, 1482, 1489, 2297, 3053, 3062, 3070, 3086, 3113, 3115, 3138, 3147
Zero-point energy: 79.0 kcal/mol
Entropy at 298.15 K (vibrations below 60 cm^-1 counted as 60): 446.2 J/(mol K)
Rotational constants (GHz): 1.170, 0.697, 0.497